Geometry, computed (gas phase, Å, at the energy minimum)

**Brc1nccc([C@H]2CO2)n1, C6H5BrN2O**

Rotational constants (GHz): 2.545, 0.458, 0.398

15
Brc1nccc([C@H]2CO2)n1
H 1.1590 -0.9905 -1.1848
C 0.6459 0.5290 2.1737
H -2.3726 -0.3596 -0.1089
C -0.2368 -0.1284 0.2112
C 1.0206 -0.5388 -0.2149
C -1.4592 0.3608 -1.9811
H -0.5770 0.8853 -2.3264
C 2.0625 -0.3579 0.6780
H -2.4060 0.6695 -2.4029
Br 0.3730 1.2900 3.8778
C -1.4398 -0.2479 -0.6462
N 1.8906 0.1826 1.8897
H 3.0731 -0.6546 0.4311
N -0.4361 0.4068 1.4201
O -1.2971 -1.0462 -1.8165

**C#CCc1ccnc(-c2ccco2)n1, C11H8N2O**

Rotational constants (GHz): 2.115, 0.355, 0.304

22
C#CCc1ccnc(-c2ccco2)n1
C 1.9462 -3.5228 -0.1427
N 0.4177 0.2331 -0.3395
H -0.7843 -3.3181 1.6451
N -1.3199 -0.6151 1.0639
C 0.4368 -2.0470 0.3808
C -0.1829 -0.7298 0.3602
O 1.5787 -2.2337 -0.3321
H 1.5499 2.5962 -0.7254
C -1.3503 1.6645 0.3529
C -1.8854 0.5866 1.0475
H 0.6832 2.1005 -2.1543
H 1.1246 -5.1904 0.9865
H -1.1577 5.7953 -1.2551
C 1.0692 -4.1638 0.6726
C -0.1724 1.4313 -0.3399
H -2.8036 0.6916 1.6110
H 2.8417 -3.8323 -0.6486
C -0.6758 4.8501 -1.2180
H -1.8240 2.6336 0.3484
C -0.1186 3.7826 -1.1864
C 0.5483 2.4859 -1.1432
C 0.0785 -3.1982 1.0161

**C#CCc1ccnc([C@H]2CO2)n1, C9H8N2O**

Rotational constants (GHz): 2.167, 0.544, 0.449

20
C#CCc1ccnc([C@H]2CO2)n1
C 0.9326 -1.2868 0.6875
O -0.1781 3.4038 -0.4238
C -0.2675 -0.6733 0.3505
H 1.8264 2.9951 -1.0039
H 3.0630 -0.9792 0.6753
C -1.6178 -1.3199 0.5410
C 2.0898 -0.5642 0.4475
N -0.3006 0.5519 -0.1744
C 0.8704 1.1648 -0.3444
C -1.5369 -3.7789 1.5607
H 0.9560 -2.2788 1.1106
C -1.5774 -2.6674 1.0980
H -0.0557 3.7420 -2.5157
H -1.0385 2.2670 -1.9854
C 0.8500 2.5401 -0.9083
N 2.0771 0.6682 -0.0640
H -1.5144 -4.7590 1.9678
H -2.1231 -1.3306 -0.4257
H -2.2099 -0.6681 1.1852
C -0.2455 2.9731 -1.7783

**C#CCc1ccnc(S(C)(=O)=O)n1, C8H8N2O2S**

Rotational constants (GHz): 1.878, 0.381, 0.339

21
C#CCc1ccnc(S(C)(=O)=O)n1
H 2.0583 -0.5826 -1.7502
O -2.3654 1.7587 1.7011
H 2.5511 1.0453 1.3797
C -1.0265 0.0973 0.1969
C 1.1607 -0.3851 -1.1850
H -3.6631 1.1425 -0.7035
H -0.2162 -0.6966 -2.8117
H 5.5818 -0.6425 -1.0350
H -3.8511 -0.6147 -0.4115
C -3.8051 0.3686 0.0432
C -0.0943 -0.4470 -1.7664
H -4.6926 0.5646 0.6415
N 0.1107 0.1867 0.8669
N -1.2166 -0.2053 -1.0784
C 4.6986 -0.4485 -0.4782
S -2.4813 0.4228 1.2040
C 2.5048 0.0442 0.9485
H 2.4364 -0.6451 1.7914
C 3.7098 -0.2259 0.1727
C 1.2207 -0.0592 0.1666
O -2.6205 -0.6781 2.1074